Calculated conformers (gas phase, atoms numbered as in the SMILES, hydrogens last, from a machine-learned potential, ±0.4 kJ/mol)

CC(=O)[C@H]1SC[C@H](P(C)C)C[C@@H]1S(=O)(=O)c1cc(/C=N\O)sn1

conformer	shape	energy above the lowest (kJ/mol)
1	C1-C2-C4-S5 77°; C6-C7-P8-C9 -69°; C11-C12-S13-O14 60°; C12-S13-C16-C17 -98°; C17-C18-C19-N20 180°	0.0
2	C1-C2-C4-S5 77°; C6-C7-P8-C9 -44°; C11-C12-S13-O14 -74°; C12-S13-C16-C17 -101°; C17-C18-C19-N20 180°	1.1
3	C1-C2-C4-S5 -57°; C6-C7-P8-C9 -50°; C11-C12-S13-O14 52°; C12-S13-C16-C17 119°; C17-C18-C19-N20 180°; C2 on C4 equatorial; P8 on C7 equatorial; S13 on C12 equatorial	7.4
4	C1-C2-C4-S5 77°; C6-C7-P8-C9 -71°; C11-C12-S13-O14 59°; C12-S13-C16-C17 -97°; C17-C18-C19-N20 -2°	12.2
5	C1-C2-C4-S5 77°; C6-C7-P8-C9 -43°; C11-C12-S13-O14 -74°; C12-S13-C16-C17 -95°; C17-C18-C19-N20 -1°	13.3

CC(=O)NCS(=O)(=O)NCF

conformer	shape	energy above the lowest (kJ/mol)
1	C1-C2-N4-C5 -172°; C2-N4-C5-S6 65°; N4-C5-S6-O7 152°; C5-S6-N9-C10 -81°; S6-N9-C10-F11 71°; hydrogen bond N9-H···O3 2.07 Å	0.0
2	C1-C2-N4-C5 -173°; C2-N4-C5-S6 94°; N4-C5-S6-O7 -172°; C5-S6-N9-C10 -83°; S6-N9-C10-F11 -89°	11.0
3	C1-C2-N4-C5 -176°; C2-N4-C5-S6 -132°; N4-C5-S6-O7 -45°; C5-S6-N9-C10 76°; S6-N9-C10-F11 -78°	11.6
4	C1-C2-N4-C5 171°; C2-N4-C5-S6 -106°; N4-C5-S6-O7 -65°; C5-S6-N9-C10 74°; S6-N9-C10-F11 -78°	13.1
5	C1-C2-N4-C5 170°; C2-N4-C5-S6 -106°; N4-C5-S6-O7 -63°; C5-S6-N9-C10 -72°; S6-N9-C10-F11 80°	14.4

OOC[C@H](O)CC1CC1

conformer	shape	energy above the lowest (kJ/mol)
1	H10-O1-O2-C3 -67°; O1-O2-C3-C4 83°; O2-C3-C4-O5 -60°; C3-C4-O5-H14 -175°; C3-C4-C6-C7 -178°; hydrogen bond O1-H···O5 1.97 Å	0.0
2	H10-O1-O2-C3 -106°; O1-O2-C3-C4 -63°; O2-C3-C4-O5 79°; C3-C4-O5-H14 -51°; C3-C4-C6-C7 -63°; hydrogen bond O5-H···O1 2.07 Å	2.8
3	H10-O1-O2-C3 -69°; O1-O2-C3-C4 81°; O2-C3-C4-O5 -59°; C3-C4-O5-H14 -82°; C3-C4-C6-C7 66°; hydrogen bond O1-H···O5 2.00 Å	3.8
4	H10-O1-O2-C3 115°; O1-O2-C3-C4 166°; O2-C3-C4-O5 -62°; C3-C4-O5-H14 49°; C3-C4-C6-C7 -177°	4.0
5	H10-O1-O2-C3 115°; O1-O2-C3-C4 168°; O2-C3-C4-O5 -64°; C3-C4-O5-H14 49°; C3-C4-C6-C7 58°	5.1

CP(C)O[C@H]1C[C@@]2(C)OCC[C@H]2S1

conformer	shape	energy above the lowest (kJ/mol)
1	C1-P2-O4-C5 114°; P2-O4-C5-C6 169°	0.0
2	C1-P2-O4-C5 140°; P2-O4-C5-C6 69°	3.4
3	C1-P2-O4-C5 134°; P2-O4-C5-C6 68°	3.4
4	C1-P2-O4-C5 112°; P2-O4-C5-C6 167°	5.2

O=C(O)c1cocc1O

conformer	shape	energy above the lowest (kJ/mol)
1	O1-C2-O3-H10 0°; O1-C2-C4-C5 180°; C7-C8-O9-H13 -180°; hydrogen bond O9-H···O1 1.99 Å	0.0
2	O1-C2-O3-H10 0°; O1-C2-C4-C5 -1°; C7-C8-O9-H13 -179°	9.9
3	O1-C2-O3-H10 180°; O1-C2-C4-C5 -180°; C7-C8-O9-H13 180°; hydrogen bond O9-H···O1 1.93 Å	23.0
4	O1-C2-O3-H10 0°; O1-C2-C4-C5 180°; C7-C8-O9-H13 1°	29.7
5	O1-C2-O3-H10 180°; O1-C2-C4-C5 0°; C7-C8-O9-H13 -1°	30.6

NS(=O)(=O)CF

conformer	shape	energy above the lowest (kJ/mol)
1	H7-N1-S2-O3 -129°; N1-S2-C5-F6 61°	0.0
2	H7-N1-S2-O3 45°; N1-S2-C5-F6 55°	1.4
3	H7-N1-S2-O3 3°; N1-S2-C5-F6 179°	6.1